**Calculated geometry and vibrations of C[C@](CBr)(NS(=O)(=O)c1cnnc2n[nH]nc12)c1nnon1, C8H8BrN9O3S (isolated molecules, Å, at the energy minimum)**

Harmonic vibrations (cm^-1): 22, 34, 35, 59, 65, 78, 109, 120, 146, 194, 202, 224, 238, 249, 273, 278, 286, 297, 310, 354, 378, 389, 483, 493, 520, 529, 577, 604, 623, 653, 661, 666, 672, 682, 708, 716, 747, 776, 812, 826, 889, 920, 946, 952, 969, 983, 1008, 1022, 1050, 1069, 1089, 1117, 1136, 1158, 1200, 1211, 1224, 1238, 1251, 1282, 1309, 1338, 1340, 1384, 1407, 1412, 1454, 1476, 1478, 1479, 1504, 1506, 1512, 1577, 1604, 1628, 3057, 3109, 3142, 3165, 3181, 3220, 3550, 3634
Zero-point energy: 124.8 kcal/mol
Entropy at 298.15 K (vibrations below 60 cm^-1 counted as 60): 597.2 J/(mol K)
Rotational constants (GHz): 0.348, 0.197, 0.174

30
C[C@](CBr)(NS(=O)(=O)c1cnnc2n[nH]nc12)c1nnon1 C8H8BrN9O3S
H 0.57 -0.39 1.52
H -0.79 -0.98 -1.77
O 2.92 -0.70 0.48
N -3.48 -1.30 2.64
C 1.57 0.85 -1.03
H 1.08 4.00 2.00
C 1.43 2.00 -0.24
C -1.45 -0.89 -0.92
N -3.01 -1.65 1.53
H 1.63 0.25 -3.08
C -1.69 -1.26 1.51
N 1.38 2.30 -2.98
S 1.76 -0.76 -0.33
C 1.53 1.07 -2.38
N 1.09 4.20 -0.00
H -0.10 -3.23 -0.77
H -1.70 -3.45 -0.01
O 1.61 -1.70 -1.39
C -0.80 -1.51 0.33
C -0.70 -3.02 0.11
C 1.26 3.22 -0.92
N -1.35 -0.67 2.61
Br -1.90 0.98 -0.70
N 1.23 3.38 -2.26
O -2.47 -0.68 3.36
N 1.16 3.52 1.12
N 0.50 -0.93 0.67
N 1.36 2.21 1.08
H -0.22 -3.48 0.98
H -2.39 -1.40 -1.13